**Calculated proton affinities (isolated molecules, 298.15 K, from a machine-learned potential, ±0.5 kcal/mol)**

C#CC1(NC)CCC1:

| ion formed | atom | proton affinity (kcal/mol) |
| --- | --- | --- |
| C#CC1([NH2+]C)CCC1 | N | 224.9 |

C#CC1(O)CCCC1:

| ion formed | atom | proton affinity (kcal/mol) |
| --- | --- | --- |
| C#CC1([OH2+])CCCC1 | O | 191.7 |

C#CC1(O)CCCCC1:

| ion formed | atom | proton affinity (kcal/mol) |
| --- | --- | --- |
| C#CC1([OH2+])CCCCC1 | O | 193.1 |